Bond lengths and angles (computed, isolated molecules, atoms numbered as in the SMILES, hydrogens last)

C=CO[C@@H](/C=C/Br)C1CCC1

| bond | length (Å) |
| --- | --- |
| C1=C2 | 1.333 |
| C2-O3 | 1.358 |
| O3-C4 | 1.421 |
| C4-C5 | 1.503 |
| C5=C6 | 1.326 |
| C6-Br7 | 1.883 |
| C4-C8 | 1.518 |
| C8-C9 | 1.544 |
| C9-C10 | 1.546 |
| C10-C11 | 1.545 |
| C11-C8 | 1.544 |
| C1-H12 | 1.078 |
| C1-H13 | 1.078 |
| C2-H14 | 1.081 |
| C4-H15 | 1.096 |
| C5-H16 | 1.083 |
| C6-H17 | 1.078 |
| C8-H18 | 1.092 |
| C9-H19 | 1.088 |
| C9-H20 | 1.087 |
| C10-H21 | 1.089 |
| C10-H22 | 1.087 |
| C11-H23 | 1.088 |
| C11-H24 | 1.088 |

| angle | value (degrees) |
| --- | --- |
| C1-C2-O3 | 128.3 |
| C2-O3-C4 | 117.6 |
| O3-C4-C5 | 112.5 |
| O3-C4-C8 | 107.5 |
| C5-C4-C8 | 110.1 |
| C4-C5-C6 | 123.5 |
| C5-C6-Br7 | 122.3 |
| C4-C8-C9 | 119.0 |
| C4-C8-C11 | 119.2 |
| C9-C8-C11 | 88.7 |
| C8-C9-C10 | 87.9 |
| C9-C10-C11 | 88.6 |
| C10-C11-C8 | 88.0 |

C=CO[C@@H](/C=C\Br)CC(=O)O

| bond | length (Å) |
| --- | --- |
| C1=C2 | 1.333 |
| C2-O3 | 1.359 |
| O3-C4 | 1.422 |
| C4-C5 | 1.500 |
| C5=C6 | 1.327 |
| C6-Br7 | 1.885 |
| C4-C8 | 1.517 |
| C8-C9 | 1.506 |
| C9=O10 | 1.201 |
| C9-O11 | 1.347 |
| C1-H12 | 1.078 |
| C1-H13 | 1.078 |
| C2-H14 | 1.080 |
| C4-H15 | 1.092 |
| C5-H16 | 1.084 |
| C6-H17 | 1.077 |
| C8-H18 | 1.092 |
| C8-H19 | 1.088 |
| O11-H20 | 0.966 |

| angle | value (degrees) |
| --- | --- |
| C1-C2-O3 | 127.9 |
| C2-O3-C4 | 116.4 |
| O3-C4-C5 | 110.4 |
| O3-C4-C8 | 105.8 |
| C5-C4-C8 | 111.1 |
| C4-C5-C6 | 125.9 |
| C5-C6-Br7 | 122.8 |
| C4-C8-C9 | 111.0 |
| C8-C9-O10 | 125.2 |
| C8-C9-O11 | 111.8 |
| O10-C9-O11 | 123.0 |